## Computed reaction enthalpies from bond strengths (isolated molecules, 298.15 K, bond dissociation enthalpies in kcal/mol, machine-learned potential, ±0.5 kcal/mol)

ClCC1C2CCCC12 + N (ammonia) → NCCl + C1CC2CC2C1; broken C-C in ClCC1C2CCCC12 96.6, N-H in N (ammonia) 107.2; formed C-N in NCCl 89.0, C-H in C1CC2CC2C1 107.2; ΔH 203.8 - 196.2 = 7.6 kcal/mol

Cc1ccc(OS(=O)(=O)O)cc1 + S (hydrogen sulfide) → Cc1ccc(S)cc1 + O=S(=O)(O)O; broken C-O in Cc1ccc(OS(=O)(=O)O)cc1 102.2, S-H in S (hydrogen sulfide) 90.9; formed C-S in Cc1ccc(S)cc1 87.8, O-H in O=S(=O)(O)O 109.7; ΔH 193.1 - 197.5 = -4.4 kcal/mol

[SiH3]C=CC=Nc1ccccc1 + C (methane) → C[SiH3] + C=CC=Nc1ccccc1; broken Si-C in [SiH3]C=CC=Nc1ccccc1 98.0, C-H in C (methane) 104.7; formed Si-C in C[SiH3] 88.8, C-H in C=CC=Nc1ccccc1 111.9; ΔH 202.7 - 200.7 = 2.0 kcal/mol

N#CCNC(=O)NC[N+](=O)[O-] + [H][H] (hydrogen) → O=[NH+][O-] + CNC(=O)NCC#N; broken N-C in N#CCNC(=O)NC[N+](=O)[O-] 56.4, H-H in [H][H] (hydrogen) 104.1; formed N-H in O=[NH+][O-] 70.4, C-H in CNC(=O)NCC#N 94.3; ΔH 160.5 - 164.7 = -4.2 kcal/mol